**Reaction energies (computed, isolated molecules, 298.15 K, from a machine-learned potential, ±0.6 kcal/mol)**

reaction: type, ΔH (kcal/mol), ΔG (kcal/mol), log10 K
- COc1ncc(C)cn1 + ClCl ⇌ COc1ncc(C)c(Cl)n1 + Cl: chlorination of the aromatic ring, -32.0, -30.8, 22.6
- COc1ncc(C)cn1 + O[N+](=O)[O-] ⇌ COc1ncc(C)c([N+](=O)[O-])n1 + O: nitration of the aromatic ring with nitric acid, -26.8, -24.9, 18.2
- COc1ncc(C)cn1 + ClCl ⇌ Cc1cnc(OCCl)nc1 + Cl: chlorination of a saturated carbon, -29.3, -28.7, 21.0
- COc1ncc(C)cn1 + ClCl ⇌ COc1ncc(CCl)cn1 + Cl: chlorination of a saturated carbon, -26.6, -25.7, 18.9
- NCc1nc(O)c[nH]1 + ClCl ⇌ NC(Cl)c1nc(O)c[nH]1 + Cl: chlorination of a saturated carbon, -31.8, -31.3, 23.0
- NCc1nc(O)c[nH]1 + O[N+](=O)[O-] ⇌ NCc1nc(O)c([N+](=O)[O-])[nH]1 + O: nitration of the aromatic ring with nitric acid, -33.0, -31.2, 22.8
- NCc1nc(O)c[nH]1 + C ⇌ CN + Cc1nc(O)c[nH]1: exchange of groups with methane, 5.8, 3.1, -2.3
- NCc1nc(O)c[nH]1 + ClCl ⇌ NCc1nc(O)c(Cl)[nH]1 + Cl: chlorination of the aromatic ring, -25.2, -24.9, 18.3
- CS(=O)CC(=N)N + C ⇌ CCS(C)=O + N=CN: exchange of groups with methane, 9.4, 6.8, -5.0
- CS(=O)CC(=N)N + ClCl ⇌ CS(=O)C(Cl)C(=N)N + Cl: chlorination of a saturated carbon, -24.2, -23.8, 17.4
- CS(=O)CC(=N)N + [H][H] ⇌ CS(=O)CC(N)N: hydrogenation of the C=N bond, -10.6, -2.3, 1.7
- CS(=O)CC(=N)N + C ⇌ CC(=N)N + CS(C)=O: exchange of groups with methane, 5.4, 2.5, -1.8